Computed positions (nm), relaxed molecules. Atoms in the order of the SMILES, hydrogens last

atom,x (nm),y (nm),z (nm)
C1,0.1602,-0.4360,0.1631
S2,0.1504,-0.3176,0.0323
O3,0.1309,-0.3892,-0.0904
O4,0.2618,-0.2275,0.0451
C5,0.0013,-0.2265,0.0676
C6,0.0092,-0.1506,0.2019
C7,-0.0279,-0.0060,0.1677
C8,0.0259,0.0116,0.0256
C9,-0.0201,0.1354,-0.0461
C10,-0.1561,0.1635,-0.0620
C11,-0.1983,0.2775,-0.1288
C12,-0.1023,0.3636,-0.1801
N13,-0.1461,0.4845,-0.2507
O14,-0.0597,0.5582,-0.2958
O15,-0.2665,0.5043,-0.2601
C16,0.0332,0.3390,-0.1667
C17,0.0733,0.2244,-0.0993
C18,-0.0169,-0.1193,-0.0418
H19,0.2523,-0.4912,0.1458
H20,0.0745,-0.5026,0.1570
H21,0.1646,-0.3849,0.2589
H22,-0.0785,-0.3006,0.0648
H23,-0.0558,-0.1945,0.2774
H24,0.1114,-0.1530,0.2397
H25,-0.1365,0.0065,0.1679
H26,0.0139,0.0658,0.2380
H27,0.1350,0.0125,0.0304
H28,-0.2304,0.0960,-0.0220
H29,-0.3029,0.3004,-0.1417
H30,0.1045,0.4084,-0.2084
H31,0.1788,0.2035,-0.0881
H32,-0.1224,-0.1142,-0.0691
H33,0.0393,-0.1414,-0.1325

SMILES: CS(=O)(=O)[C@H]1CC[C@H](c2ccc([N+](=O)[O-])cc2)C1


atom,x (nm),y (nm),z (nm)
C1,0.3310,-0.0267,0.3164
P2,0.2703,-0.0012,0.1449
C3,0.1245,0.1043,0.1807
C4,0.1833,-0.1634,0.1219
C5,0.1129,-0.1670,-0.0097
C6,-0.0195,-0.1589,-0.0244
C7,-0.0897,-0.1508,-0.1566
C8,-0.1574,-0.0167,-0.1742
C9,-0.0806,0.0996,-0.1826
C10,-0.1413,0.2238,-0.1960
C11,-0.2801,0.2336,-0.2007
C12,-0.3573,0.1185,-0.1923
C13,-0.2960,-0.0058,-0.1792
H14,0.2510,-0.0590,0.3834
H15,0.3732,0.0664,0.3541
H16,0.4100,-0.1018,0.3167
H17,0.0629,0.1134,0.0913
H18,0.1580,0.2039,0.2092
H19,0.0636,0.0628,0.2614
H20,0.2596,-0.2414,0.1272
H21,0.1129,-0.1791,0.2041
H22,0.1755,-0.1710,-0.0984
H23,-0.0823,-0.1527,0.0641
H24,-0.0174,-0.1667,-0.2368
H25,-0.1649,-0.2296,-0.1644
H26,0.0273,0.0923,-0.1780
H27,-0.0805,0.3129,-0.2027
H28,-0.3274,0.3303,-0.2106
H29,-0.4651,0.1252,-0.1958
H30,-0.3567,-0.0953,-0.1730

SMILES: CP(C)C/C=C/Cc1ccccc1


atom,x (nm),y (nm),z (nm)
C1,0.0878,0.0356,0.2243
C2,-0.0054,-0.0370,0.1277
C3,0.0435,-0.1795,0.1031
N4,-0.0531,-0.2535,0.0227
C5,-0.0207,0.0377,-0.0027
C6,0.0903,0.0669,-0.0824
C7,0.0757,0.1340,-0.2032
C8,-0.0504,0.1732,-0.2467
C9,-0.1617,0.1448,-0.1685
C10,-0.1466,0.0775,-0.0476
H11,0.0929,-0.0172,0.3195
H12,0.1889,0.0419,0.1841
H13,0.0529,0.1370,0.2431
H14,-0.1045,-0.0448,0.1731
H15,0.1438,-0.1749,0.0585
H16,0.0535,-0.2301,0.1993
H17,-0.0215,-0.3483,0.0077
H18,-0.0616,-0.2108,-0.0687
H19,0.1891,0.0370,-0.0499
H20,0.1629,0.1555,-0.2635
H21,-0.0618,0.2253,-0.3408
H22,-0.2602,0.1748,-0.2014
H23,-0.2336,0.0548,0.0127

SMILES: C[C@H](CN)c1ccccc1


atom,x (nm),y (nm),z (nm)
C1,0.0133,0.1200,0.1308
Si2,0.0162,0.0553,-0.0438
C3,0.1874,0.0199,-0.1056
C4,-0.0795,0.1644,-0.1599
C5,-0.0778,-0.1136,-0.0471
O6,-0.0990,-0.1740,-0.1502
C7,-0.1356,-0.1751,0.0815
O8,-0.2478,-0.1818,0.1169
N9,-0.0234,-0.2284,0.1747
O10,0.0899,-0.2114,0.1304
O11,-0.0544,-0.2797,0.2796
H12,0.0554,0.2205,0.1339
H13,0.0724,0.0575,0.1979
H14,-0.0883,0.1264,0.1701
H15,0.1833,-0.0273,-0.2038
H16,0.2445,0.1125,-0.1146
H17,0.2403,-0.0468,-0.0377
H18,-0.0881,0.1173,-0.2579
H19,-0.0289,0.2602,-0.1726
H20,-0.1801,0.1841,-0.1228

SMILES: C[Si](C)(C)C(=O)C(=O)[N+](=O)[O-]


atom,x (nm),y (nm),z (nm)
F1,-0.1303,0.0398,0.2471
C2,-0.1831,0.0162,0.1229
F3,-0.3179,0.0427,0.1311
Si4,-0.1643,-0.1679,0.0756
O5,-0.0099,-0.2207,0.0831
C6,0.0886,-0.1907,-0.0157
C7,0.0971,-0.0432,-0.0426
C8,0.0479,0.0105,-0.1612
C9,0.0480,0.1482,-0.1818
C10,0.0973,0.2329,-0.0832
C11,0.1469,0.1798,0.0356
C12,0.1469,0.0425,0.0557
H13,-0.1398,0.0896,0.0548
H14,-0.2189,-0.1812,-0.0610
H15,-0.2408,-0.2453,0.1739
H16,0.1830,-0.2288,0.0231
H17,0.0652,-0.2443,-0.1079
H18,0.0088,-0.0555,-0.2375
H19,0.0096,0.1890,-0.2742
H20,0.0972,0.3399,-0.0989
H21,0.1850,0.2456,0.1124
H22,0.1836,0.0011,0.1487

SMILES: FC(F)[SiH2]OCc1ccccc1


atom,x (nm),y (nm),z (nm)
C1,-0.0589,0.2418,0.0003
C2,0.0068,0.1310,0.0343
C3,-0.0617,0.0033,0.0687
S4,0.0160,-0.0791,0.2092
S5,-0.0677,-0.1102,-0.0773
C6,0.1077,-0.1156,-0.1151
O7,-0.1024,-0.2442,-0.0236
H8,-0.0059,0.3321,-0.0266
H9,-0.1670,0.2451,-0.0011
H10,0.1151,0.1298,0.0364
H11,-0.1674,0.0205,0.0889
H12,-0.0349,-0.1996,0.1768
H13,0.1182,-0.1934,-0.1902
H14,0.1630,-0.1416,-0.0251
H15,0.1393,-0.0198,-0.1557

SMILES: C=C[C@H](S)[S@@](C)=O